# Conformers, computed (gas phase, atoms numbered as in the SMILES, hydrogens last, machine-learned potential, ±0.1 kcal/mol)

## C/N=C(\CC(=O)OC)C1CCC1

conformer,shape,relative energy (kcal/mol)
1,N2-C3-C4-C5 -87°; C3-C4-C5-O6 104°; C4-C5-O7-C8 178°; N2-C3-C9-C10 -109°,0.00
2,N2-C3-C4-C5 124°; C3-C4-C5-O6 109°; C4-C5-O7-C8 177°; N2-C3-C9-C10 9°,0.20
3,N2-C3-C4-C5 -79°; C3-C4-C5-O6 2°; C4-C5-O7-C8 -180°; N2-C3-C9-C10 8°,0.27
4,N2-C3-C4-C5 -85°; C3-C4-C5-O6 15°; C4-C5-O7-C8 -178°; N2-C3-C9-C10 113°,0.27
5,N2-C3-C4-C5 89°; C3-C4-C5-O6 13°; C4-C5-O7-C8 -179°; N2-C3-C9-C10 111°,0.47

## C#CN1CCCC[C@@H]1C(=O)OC

conformer,shape,relative energy (kcal/mol)
1,C7-C8-C9-O10 99°; C8-C9-O11-C12 180°,0.00
2,C7-C8-C9-O10 -72°; C8-C9-O11-C12 -177°,0.30
3,C7-C8-C9-O10 4°; C8-C9-O11-C12 178°,0.43
4,C7-C8-C9-O10 163°; C8-C9-O11-C12 -177°,2.00

## C#C[C@@H]1CCC[C@@H](C(C)(C)CS(C)(=O)=O)C1

conformer,shape,relative energy (kcal/mol)
1,C6-C7-C8-C9 71°; C7-C8-C11-S12 59°; C8-C11-S12-C13 -94°; C2 on C3 axial; C8 on C7 equatorial,0.00
2,C6-C7-C8-C9 -43°; C7-C8-C11-S12 -61°; C8-C11-S12-C13 -167°; C2 on C3 axial; C8 on C7 equatorial,0.46
3,C6-C7-C8-C9 63°; C7-C8-C11-S12 -113°; C8-C11-S12-C13 176°; C2 on C3 axial; C8 on C7 equatorial,1.89
4,C6-C7-C8-C9 76°; C7-C8-C11-S12 -156°; C8-C11-S12-C13 -59°; C2 on C3 axial; C8 on C7 equatorial,2.24
5,C6-C7-C8-C9 -44°; C7-C8-C11-S12 -57°; C8-C11-S12-C13 -56°; C2 on C3 axial; C8 on C7 equatorial,2.44